Calculated positions (Å) and forces (eV/Å, ±0.009), distorted molecules. Atoms in the order of the SMILES, hydrogens last

## Cl[C@@H]1CC[C@@H]1C1CC1

Energy above the relaxed shape: 0.897 eV

{"atoms": ["Cl", "C", "C", "C", "C", "C", "C", "C", "H", "H", "H", "H", "H", "H", "H", "H", "H", "H", "H"],
 "positions": [[-0.71, -1.845, -1.93], [-1.092, -1.394, -0.24], [-2.145, -0.215, -0.062], [-1.292, 0.316, 1.072], [-0.09, -0.451, 0.458], [0.772, 0.474, -0.419], [2.176, 0.122, -0.768], [1.99, 1.239, 0.103], [-1.332, -2.213, 0.366], [-2.144, 0.469, -0.974], [-3.147, -0.553, 0.164], [-1.264, 1.465, 1.148], [-1.72, -0.118, 2.045], [0.593, -0.921, 1.13], [0.214, 1.021, -1.162], [2.506, -0.909, -0.357], [2.457, 0.254, -1.744], [2.115, 1.034, 1.196], [2.197, 2.205, -0.117]],
 "forces": [[-0.161, -0.294, 0.514], [-0.07, 3.219, -1.274], [-0.027, -0.493, -1.871], [-0.862, 0.969, 1.411], [0.994, 1.426, 0.152], [-0.739, 0.246, -0.201], [0.114, -4.135, 0.981], [-1.408, -2.272, 4.286], [-0.261, -1.375, 0.466], [-0.009, -1.015, 1.161], [-0.297, 0.165, -0.062], [0.297, -1.83, 0.025], [1.053, 0.659, -1.172], [0.402, -0.502, 0.704], [-0.049, -0.067, -0.293], [-0.327, 2.007, -0.572], [0.744, 0.406, -2.115], [0.25, 0.245, -1.027], [0.354, 2.642, -1.115]]}

## CO/C(CO)=N/CCC#N

Energy above the relaxed shape: 7.508 eV

{"atoms": ["C", "O", "C", "C", "O", "N", "C", "C", "C", "N", "H", "H", "H", "H", "H", "H", "H", "H", "H", "H"],
 "positions": [[-0.298, 2.42, 1.43], [0.609, 2.059, 0.608], [0.456, 0.961, -0.143], [1.696, 0.642, -0.75], [1.826, -0.764, -1.252], [-0.783, 0.472, 0.062], [-0.827, -0.74, -0.918], [-1.257, -1.908, -0.12], [-0.197, -2.431, 0.784], [1.067, -2.676, 1.164], [0.242, 3.221, 1.974], [-1.032, 2.689, 1.028], [-0.495, 1.65, 2.252], [1.479, 0.965, -1.82], [2.537, 0.994, -0.536], [2.071, -1.278, -0.467], [-0.227, -0.89, -1.603], [-2.096, -0.353, -1.562], [-1.629, -2.754, -0.728], [-2.079, -1.597, 0.65]],
 "forces": [[7.526, -1.91, 11.468], [6.481, -1.551, -4.537], [-5.386, 0.954, 5.403], [-6.155, -5.482, -8.549], [0.688, 0.733, 2.11], [4.876, -2.285, -4.427], [-11.909, 4.266, 6.111], [-1.818, -1.29, 2.453], [11.15, -1.639, 1.973], [-10.609, 1.907, -2.778], [-1.087, 0.153, 0.011], [-11.384, 4.062, -5.494], [-0.129, 0.637, -1.186], [0.582, 0.911, 0.97], [6.527, 3.145, 2.943], [-0.131, -0.249, -0.278], [6.044, -0.985, -6.143], [3.552, -1.373, 1.376], [0.117, 0.415, 0.317], [1.066, -0.423, -1.738]]}

## CC(C)/C=C\C=C/c1cccs1

Energy above the relaxed shape: 3.689 eV

{"atoms": ["C", "C", "C", "C", "C", "C", "C", "C", "C", "C", "C", "S", "H", "H", "H", "H", "H", "H", "H", "H", "H", "H", "H", "H", "H", "H"],
 "positions": [[2.95, 1.746, -0.876], [2.422, 0.236, -0.933], [3.504, -0.773, -0.904], [1.435, 0.135, 0.297], [0.214, -0.243, 0.32], [-0.579, -0.507, -0.783], [-1.912, -0.759, -0.865], [-2.719, -0.637, 0.258], [-2.776, 0.318, 1.398], [-3.94, 0.172, 2.275], [-4.686, -0.796, 1.82], [-4.201, -1.543, 0.44], [3.479, 1.879, -1.848], [2.163, 2.483, -1.196], [3.668, 2.104, -0.082], [1.871, 0.177, -1.946], [3.121, -1.611, -0.986], [4.158, -0.444, -0.025], [4.192, -0.519, -1.664], [1.945, 0.37, 1.198], [-0.33, -0.224, 1.269], [0.03, -0.696, -1.853], [-2.328, -1.173, -1.744], [-1.963, 1.075, 1.455], [-3.919, 0.639, 3.07], [-5.666, -1.045, 2.223]],
 "forces": [[0.263, 0.04, -2.521], [-2.645, 3.057, 0.192], [4.411, 9.187, 2.421], [5.11, 0.368, -2.07], [-3.439, 0.149, 2.068], [0.471, -1.836, -5.838], [2.294, 0.122, 0.18], [-3.507, 2.424, 4.939], [0.954, -1.266, -2.231], [4.862, -2.094, -7.94], [-3.834, -1.502, 0.824], [0.768, -1.011, -1.977], [0.642, -0.39, 0.578], [0.142, -0.629, 1.543], [-1.232, -0.656, -0.518], [0.574, 0.044, 1.667], [-2.766, -8.347, -0.146], [-1.011, -1.592, -0.401], [0.547, -0.201, -1.454], [0.339, 0.117, 0.817], [0.361, -0.152, -0.116], [-1.681, 0.6, 2.933], [-0.295, -0.122, -0.828], [-0.941, -0.536, 0.3], [-0.743, 4.524, 7.601], [0.356, -0.299, -0.027]]}

## C=C/C=C\C=N/F

Energy above the relaxed shape: 1.391 eV

{"atoms": ["C", "C", "C", "C", "C", "N", "F", "H", "H", "H", "H", "H", "H"],
 "positions": [[-1.461, 2.064, 0.185], [-0.637, 1.181, -0.051], [-0.443, -0.009, 0.686], [0.349, -1.092, 0.389], [1.235, -1.067, -0.724], [2.213, -1.97, -1.043], [2.088, -3.167, -0.159], [-2.087, 2.041, 1.142], [-1.566, 3.119, -0.458], [-0.042, 1.327, -0.917], [-1.083, -0.226, 1.605], [0.549, -1.93, 1.055], [1.22, -0.238, -1.451]],
 "forces": [[-6.572, 8.791, 2.192], [4.808, -4.493, -2.45], [-0.678, -3.272, 2.356], [0.308, 0.893, 0.189], [3.055, -2.17, -1.601], [-2.953, 1.176, 1.276], [0.034, 1.691, -0.697], [0.683, 0.045, -1.559], [0.308, -3.184, 1.721], [0.667, -0.155, -0.707], [0.796, 0.926, -1.173], [-0.735, 0.271, -0.001], [0.279, -0.521, 0.454]]}

## FC(F)(F)O/C=C\C=N\C1CCC1

Energy above the relaxed shape: 0.363 eV

{"atoms": ["F", "C", "F", "F", "O", "C", "C", "C", "N", "C", "C", "C", "C", "H", "H", "H", "H", "H", "H", "H", "H", "H", "H"],
 "positions": [[-1.936, 1.303, 4.738], [-1.106, 0.294, 4.472], [-0.053, 0.434, 5.276], [-1.711, -0.84, 4.757], [-0.752, 0.259, 3.172], [-0.092, 1.381, 2.7], [0.295, 1.443, 1.427], [0.07, 0.389, 0.45], [0.474, 0.531, -0.752], [0.213, -0.553, -1.662], [-0.483, -0.187, -2.99], [0.45, -1.192, -3.7], [1.408, -1.062, -2.495], [0.077, 2.165, 3.421], [0.809, 2.332, 1.094], [-0.451, -0.512, 0.784], [-0.303, -1.39, -1.173], [-0.233, 0.839, -3.257], [-1.559, -0.331, -3.053], [0.83, -0.924, -4.681], [0.004, -2.184, -3.749], [1.932, -1.946, -2.14], [2.031, -0.345, -2.623]],
 "forces": [[0.003, -0.005, 0.002], [-0.023, 0.024, -0.018], [0.012, -0.006, 0.007], [0.0, -0.007, 0.004], [0.008, -0.003, 0.001], [-0.005, -0.008, 0.007], [-0.001, 0.003, 0.007], [0.009, 0.005, -0.025], [0.028, -0.005, -0.01], [-0.114, -0.137, 0.03], [-0.001, 0.031, -0.012], [-0.053, -0.077, 0.029], [-3.921, -4.534, 0.857], [0.002, 0.007, 0.003], [-0.003, 0.0, 0.0], [-0.002, -0.005, 0.001], [-0.004, 0.034, -0.003], [-0.006, -0.014, 0.005], [0.007, 0.003, 0.003], [0.017, 0.007, -0.001], [-0.011, 0.008, -0.017], [-0.079, -0.069, 0.009], [4.131, 4.747, -0.881]]}

## N[C@@H]1C=C1[SiH3]

Energy above the relaxed shape: 2.111 eV

{"atoms": ["N", "C", "C", "C", "Si", "H", "H", "H", "H", "H", "H", "H"],
 "positions": [[-1.09, -1.545, -0.88], [-0.986, -0.808, 0.36], [-1.425, 0.456, 0.259], [0.04, 0.435, 0.35], [1.834, 1.157, 0.266], [-0.995, -1.03, -1.685], [-0.556, -2.363, -0.732], [-1.024, -1.318, 1.21], [-2.083, 1.174, 0.387], [1.596, 2.635, 0.03], [2.304, 0.647, -0.929], [2.391, 0.813, 1.516]],
 "forces": [[-1.215, -1.964, 3.712], [2.624, -0.797, -4.52], [7.363, 3.146, 0.535], [-4.694, -0.242, -0.307], [-4.267, 1.221, 0.253], [0.735, 1.113, -1.773], [0.586, -0.867, -1.09], [-0.396, -2.741, 3.185], [-3.445, 2.844, 0.247], [0.49, -0.552, 0.373], [1.269, -0.934, -1.483], [0.949, -0.228, 0.867]]}

## C=CC[SiH2]C=O

Energy above the relaxed shape: 3.259 eV

{"atoms": ["C", "C", "C", "Si", "C", "O", "H", "H", "H", "H", "H", "H", "H", "H"],
 "positions": [[1.746, -1.414, -0.309], [0.65, -1.232, -0.001], [0.204, -0.005, 1.034], [-0.343, 1.502, -0.032], [-1.989, 0.868, -0.743], [-2.647, -0.222, -0.659], [2.503, -0.984, 0.185], [1.824, -2.307, -0.899], [-0.322, -1.695, -0.263], [-0.462, -0.461, 1.683], [1.165, 0.125, 1.697], [0.528, 1.909, -0.887], [-0.771, 2.494, 0.953], [-2.459, 1.555, -1.532]],
 "forces": [[11.984, -5.587, -5.509], [-18.284, 5.897, 6.532], [4.532, -0.71, -1.845], [-3.625, -3.804, 5.829], [-2.85, -1.939, -2.477], [2.545, 2.826, 0.682], [3.093, 1.562, 1.016], [1.311, -0.154, -0.602], [1.127, -0.227, -0.494], [-1.9, -0.287, 1.09], [-1.625, 0.336, -1.264], [3.326, 1.625, -3.644], [-0.036, 0.648, -0.171], [0.401, -0.187, 0.858]]}

## COc1ccc(/C=N/CCCO)cc1

Energy above the relaxed shape: 1.635 eV

{"atoms": ["C", "O", "C", "C", "C", "C", "C", "N", "C", "C", "C", "O", "C", "C", "H", "H", "H", "H", "H", "H", "H", "H", "H", "H", "H", "H", "H", "H", "H"],
 "positions": [[4.676, 2.068, 2.045], [3.825, 2.229, 0.926], [2.672, 1.517, 0.92], [1.854, 1.703, -0.202], [0.659, 1.027, -0.309], [0.246, 0.146, 0.702], [-1.011, -0.596, 0.616], [-1.97, -0.487, -0.567], [-3.021, -1.31, -0.337], [-3.15, -2.149, -1.604], [-3.21, -1.31, -2.871], [-1.985, -0.671, -3.169], [1.066, -0.028, 1.81], [2.278, 0.649, 1.933], [4.175, 2.369, 2.966], [5.53, 2.713, 1.866], [5.013, 1.034, 2.136], [2.186, 2.384, -0.973], [0.026, 1.172, -1.172], [-1.239, -1.255, 1.463], [-3.869, -0.623, -0.286], [-3.05, -1.951, 0.553], [-2.31, -2.843, -1.675], [-4.065, -2.742, -1.528], [-4.019, -0.574, -2.778], [-3.444, -1.945, -3.725], [-1.677, -0.293, -2.335], [0.76, -0.706, 2.596], [2.891, 0.49, 2.806]],
 "forces": [[0.022, -0.013, 0.029], [-0.068, -0.025, -0.022], [0.069, 0.04, 0.014], [-0.046, 0.001, -0.051], [0.06, 0.096, -0.081], [-0.831, -0.299, -0.392], [-2.841, 1.186, -4.929], [8.028, 1.309, 7.107], [-3.125, -1.511, -0.845], [-0.707, -0.567, -0.104], [0.072, 0.063, 0.025], [0.022, -0.085, -0.461], [0.095, -0.066, 0.192], [-0.033, -0.031, 0.012], [0.006, 0.007, -0.004], [-0.011, -0.004, 0.002], [0.002, 0.004, -0.002], [-0.006, -0.002, 0.0], [0.006, 0.009, -0.013], [-0.319, 0.063, -0.475], [-0.634, -0.307, 0.032], [0.352, 0.182, 0.047], [0.03, 0.043, 0.048], [-0.022, -0.093, -0.105], [-0.012, 0.009, 0.011], [-0.001, -0.005, 0.013], [-0.107, -0.01, -0.04], [0.015, 0.01, 0.0], [-0.014, 0.0, -0.009]]}